# Computed bonds broken and formed (isolated molecules, 298.15 K, bond dissociation enthalpies in kJ/mol, ±2 kJ/mol)

CC(=O)NCC(N)CN + chloromethane (CCl) -> CC(N)CN + CC(=O)NCCl; broken C-C in CC(=O)NCC(N)CN 328.5, C-Cl in chloromethane (CCl) 349.7; formed C-C in CC(N)CN 344.9, C-Cl in CC(=O)NCCl 322.6; ΔH 678.2 - 667.5 = 10.7 kJ/mol